Geometry and vibrations, calculated (isolated molecules, Å, at the energy minimum)

COc1ccccc1C(=O)[C@H]1CCC[C@H](C)CO1, C15H20O3

38
COc1ccccc1C(=O)[C@H]1CCC[C@H](C)CO1
O 2.603 0.186 -0.214
H 2.225 2.048 -4.350
C 0.170 0.372 1.308
C -0.884 0.450 2.411
H -1.661 1.166 2.135
H 4.384 -0.413 -1.100
C -2.332 -1.553 0.353
H -3.247 -2.084 2.213
H 3.708 -1.440 0.180
H -2.432 -3.703 0.572
H 0.420 3.555 -3.563
H 3.270 0.450 -2.816
C -1.403 -0.514 -0.262
O -0.102 -0.588 0.306
H -1.818 0.494 -0.157
H 2.967 -1.444 -1.436
C -2.695 -1.234 1.805
C -1.524 -0.900 2.732
H -3.258 -1.521 -0.232
C 0.869 2.840 -2.890
C 0.992 1.822 -0.695
C 0.411 1.751 0.681
C 1.878 1.995 -3.328
C 3.466 -0.831 -0.685
H -1.283 -0.712 -1.329
H -3.383 -0.383 1.821
H -0.401 0.868 3.294
C 0.439 2.751 -1.571
C -1.733 -2.948 0.212
C 2.035 0.996 -1.140
H 1.120 0.050 1.737
H -1.907 -0.865 3.753
H -1.500 -3.170 -0.830
O 0.068 2.764 1.256
H -0.809 -3.035 0.782
C 2.469 1.080 -2.460
H -0.348 3.393 -1.199
H -0.773 -1.692 2.707

Frequencies (harmonic, cm-1): 28, 32, 58, 78, 95, 131, 142, 155, 202, 214, 236, 248, 279, 281, 302, 325, 351, 373, 405, 425, 438, 477, 516, 536, 565, 601, 622, 670, 691, 730, 750, 768, 804, 820, 843, 869, 878, 893, 950, 959, 966, 990, 994, 1015, 1027, 1043, 1064, 1076, 1087, 1090, 1132, 1154, 1167, 1176, 1178, 1182, 1214, 1218, 1240, 1250, 1283, 1292, 1303, 1318, 1328, 1338, 1361, 1370, 1375, 1385, 1393, 1396, 1402, 1423, 1473, 1485, 1492, 1492, 1495, 1500, 1504, 1513, 1515, 1517, 1530, 1632, 1647, 1736, 3004, 3011, 3024, 3025, 3036, 3038, 3048, 3062, 3069, 3070, 3082, 3097, 3098, 3107, 3126, 3157, 3186, 3194, 3210, 3222
Zero-point energy: 857.5 kJ/mol
Entropy at 298.15 K (vibrations below 60 cm^-1 counted as 60): 547.0 J/(mol K)
Rotational constants (GHz): 0.682, 0.289, 0.269

COc1ccccc1C(=O)[C@H]1CCC[C@@H](C)CO1, C15H20O3

38
COc1ccccc1C(=O)[C@H]1CCC[C@@H](C)CO1
H -2.672 -1.641 3.141
O -1.865 1.949 -1.179
H -1.211 -0.898 -1.625
C -1.497 0.943 -0.608
H 0.336 1.601 -2.332
C -1.854 0.714 0.826
H 1.202 -1.270 -2.871
H -0.650 0.578 -3.331
C 0.089 0.556 -2.531
O 0.319 -0.646 -0.383
H -1.629 2.787 1.230
C -2.111 1.698 3.025
C -0.580 -0.067 -1.308
C -2.171 -0.546 1.356
H 1.547 0.007 1.084
H 1.507 0.003 -4.037
C -2.429 -0.679 2.719
C -2.391 0.442 3.545
O -2.260 -1.570 0.474
H 3.755 1.593 -0.061
H 2.672 1.341 -2.289
H -2.593 0.324 4.600
C -1.852 1.823 1.666
H -2.339 -3.548 0.154
C 3.865 0.507 -0.072
H -3.327 -3.008 1.527
H 4.787 0.274 -0.604
H -2.093 2.566 3.667
C 2.598 0.250 -2.219
C 1.346 -0.192 -2.976
H -1.552 -3.096 1.682
C 1.395 0.190 0.018
C -2.378 -2.876 1.005
H 3.483 -0.149 -2.720
H 3.974 0.169 0.958
C 2.666 -0.147 -0.747
H 2.772 -1.235 -0.687
H 1.139 1.250 -0.098

Frequencies (harmonic, cm-1): 26, 32, 60, 76, 96, 133, 145, 152, 207, 224, 241, 252, 277, 289, 300, 313, 338, 369, 390, 422, 432, 471, 501, 532, 553, 576, 603, 623, 691, 733, 767, 776, 804, 824, 854, 869, 877, 896, 956, 961, 966, 986, 994, 1021, 1025, 1053, 1069, 1085, 1103, 1108, 1131, 1155, 1162, 1178, 1182, 1202, 1215, 1220, 1251, 1258, 1278, 1290, 1316, 1321, 1323, 1332, 1340, 1362, 1373, 1380, 1394, 1404, 1411, 1422, 1473, 1487, 1492, 1492, 1493, 1505, 1505, 1508, 1513, 1517, 1530, 1632, 1647, 1735, 2996, 3002, 3025, 3026, 3029, 3033, 3050, 3059, 3068, 3071, 3080, 3097, 3099, 3101, 3113, 3158, 3186, 3194, 3211, 3222
Zero-point energy: 857.1 kJ/mol
Entropy at 298.15 K (vibrations below 60 cm^-1 counted as 60): 548.0 J/(mol K)
Rotational constants (GHz): 0.660, 0.274, 0.268

O=C(O)c1cc2ccncc2cc1C/C=N/O, C12H10N2O3

27
O=C(O)c1cc2ccncc2cc1C/C=N/O
N 0.778 -3.285 -2.483
C -1.061 -1.755 -2.775
C 1.067 -2.696 -1.348
N 2.557 1.747 2.343
O -1.583 2.512 1.492
H -0.494 -3.315 -4.116
C -0.287 -2.805 -3.186
H -0.419 0.972 2.835
C -1.917 1.742 0.625
C 0.684 -0.987 0.412
H 1.529 -1.372 0.969
C -1.131 0.569 0.158
C -1.487 -0.023 -1.036
H 0.935 2.770 1.596
H 1.915 -3.085 -0.795
C -0.756 -1.113 -1.552
C 1.329 1.854 2.024
C 0.434 0.673 2.231
H 0.999 -0.084 2.772
O -3.080 1.891 -0.041
C -0.020 0.081 0.914
O 3.246 2.936 2.058
H 4.134 2.738 2.361
H -3.488 2.687 0.322
H -1.895 -1.417 -3.375
C 0.343 -1.597 -0.814
H -2.332 0.358 -1.590

Frequencies (harmonic, cm-1): 28, 39, 68, 92, 105, 152, 183, 234, 247, 271, 312, 337, 359, 388, 395, 412, 478, 503, 532, 550, 590, 595, 604, 662, 688, 716, 767, 789, 802, 828, 839, 885, 907, 927, 936, 955, 972, 992, 1005, 1052, 1060, 1099, 1165, 1175, 1212, 1227, 1249, 1271, 1284, 1297, 1332, 1359, 1375, 1387, 1420, 1434, 1444, 1481, 1494, 1534, 1613, 1624, 1678, 1699, 1791, 3076, 3132, 3151, 3154, 3172, 3184, 3201, 3212, 3775, 3845
Zero-point energy: 537.1 kJ/mol
Entropy at 298.15 K (vibrations below 60 cm^-1 counted as 60): 500.9 J/(mol K)
Rotational constants (GHz): 0.664, 0.314, 0.228

O=C(O)c1cc2ccncc2cc1C/C=N\O, C12H10N2O3

27
O=C(O)c1cc2ccncc2cc1C/C=N\O
H -2.756 0.225 -0.675
C -0.962 -0.874 -0.331
C 1.341 -2.469 1.491
H 3.615 -0.920 2.608
C -1.685 0.281 -0.547
N 0.335 3.991 -0.661
C -1.047 1.538 -0.592
O 3.062 -1.110 1.848
H -1.511 4.875 -0.968
H 2.329 -1.821 -0.267
N 2.156 -2.048 2.379
H 2.152 0.447 -0.102
C -1.016 3.926 -0.818
C 1.315 -2.058 0.047
H 0.947 -2.894 -0.541
H 0.612 -3.178 1.855
H -3.346 -2.950 -0.590
C -1.731 2.759 -0.793
O -2.958 -2.077 -0.726
C 0.458 -0.830 -0.173
C -1.700 -2.161 -0.245
H -2.805 2.768 -0.923
O -1.267 -3.192 0.210
C 0.352 1.589 -0.429
C 0.977 2.863 -0.476
H 2.053 2.925 -0.352
C 1.079 0.396 -0.229

Frequencies (harmonic, cm-1): 26, 51, 72, 78, 102, 162, 187, 218, 236, 305, 332, 361, 388, 402, 413, 456, 480, 526, 542, 586, 597, 607, 661, 665, 689, 719, 768, 789, 801, 828, 838, 899, 902, 918, 924, 934, 949, 961, 992, 1050, 1059, 1070, 1166, 1173, 1211, 1227, 1249, 1283, 1297, 1315, 1341, 1360, 1374, 1383, 1390, 1421, 1442, 1486, 1495, 1534, 1613, 1623, 1678, 1704, 1791, 3088, 3146, 3151, 3184, 3186, 3201, 3211, 3211, 3775, 3847
Zero-point energy: 538.9 kJ/mol
Entropy at 298.15 K (vibrations below 60 cm^-1 counted as 60): 497.3 J/(mol K)
Rotational constants (GHz): 0.647, 0.368, 0.245